Bond lengths and angles (computed, gas phase, atoms numbered as in the SMILES, hydrogens last)

C[C@@H]1CC[C@@H](NC[C@H]2CC[C@H]3CNC[C@H]3C2)CS1

bond: length (Å)
C1-C2: 1.519
C2-C3: 1.522
C3-C4: 1.524
C4-C5: 1.522
C5-N6: 1.458
N6-C7: 1.457
C7-C8: 1.525
C8-C9: 1.544
C9-C10: 1.528
C10-C11: 1.522
C11-C12: 1.545
C12-N13: 1.466
N13-C14: 1.463
C14-C15: 1.535
C15-C16: 1.523
C5-C17: 1.529
C17-S18: 1.804
S18-C2: 1.814
C16-C8: 1.529
C15-C11: 1.555
C1-H19: 1.090
C1-H20: 1.090
C1-H21: 1.089
C2-H22: 1.094
C3-H23: 1.093
C3-H24: 1.094
C4-H25: 1.097
C4-H26: 1.090
C5-H27: 1.095
N6-H28: 1.013
C7-H29: 1.099
C7-H30: 1.094
C8-H31: 1.095
C9-H32: 1.092
C9-H33: 1.091
C10-H34: 1.094
C10-H35: 1.092
C11-H36: 1.093
C12-H37: 1.093
C12-H38: 1.088
N13-H39: 1.013
C14-H40: 1.094
C14-H41: 1.089
C15-H42: 1.094
C16-H43: 1.094
C16-H44: 1.094
C17-H45: 1.094
C17-H46: 1.089

angle: value (degrees)
C1-C2-C3: 112.0
C1-C2-S18: 107.9
C3-C2-S18: 110.9
C2-C3-C4: 113.6
C3-C4-C5: 113.9
C4-C5-N6: 108.3
C4-C5-C17: 110.8
N6-C5-C17: 113.4
C5-N6-C7: 115.4
N6-C7-C8: 111.3
C7-C8-C9: 111.6
C7-C8-C16: 112.1
C9-C8-C16: 111.1
C8-C9-C10: 112.8

C[C@@H]1CC[C@@H](NCCO)[C@@H]2CCO[C@@H]21

bond: length (Å)
C1-C2: 1.522
C2-C3: 1.524
C3-C4: 1.523
C4-C5: 1.525
C5-N6: 1.464
N6-C7: 1.462
C7-C8: 1.519
C8-O9: 1.412
C5-C10: 1.530
C10-C11: 1.528
C11-C12: 1.538
C12-O13: 1.430
O13-C14: 1.425
C14-C2: 1.519
C14-C10: 1.528
C1-H15: 1.088
C1-H16: 1.090
C1-H17: 1.090
C2-H18: 1.096
C3-H19: 1.091
C3-H20: 1.093
C4-H21: 1.097
C4-H22: 1.092
C5-H23: 1.095
N6-H24: 1.011
C7-H25: 1.096
C7-H26: 1.090
C8-H27: 1.096
C8-H28: 1.089
O9-H29: 0.966
C10-H30: 1.093
C11-H31: 1.088
C11-H32: 1.089
C12-H33: 1.091
C12-H34: 1.090
C14-H35: 1.100

angle: value (degrees)
C1-C2-C3: 112.1
C1-C2-C14: 111.2
C3-C2-C14: 111.0
C2-C3-C4: 110.8
C3-C4-C5: 111.0
C4-C5-N6: 113.3
C4-C5-C10: 111.4
N6-C5-C10: 109.3
C5-N6-C7: 114.6
N6-C7-C8: 108.8
C7-C8-O9: 110.2
C5-C10-C11: 111.3
C5-C10-C14: 112.2
C11-C10-C14: 100.4

C[C@@H]1CC[C@@H](NO)[C@@H]([N+](=O)[O-])CC1

bond: length (Å)
C1-C2: 1.524
C2-C3: 1.527
C3-C4: 1.527
C4-C5: 1.526
C5-N6: 1.460
N6-O7: 1.434
C5-C8: 1.534
C8-N9: 1.512
N9=O10: 1.218
N9-O11: 1.225
C8-C12: 1.521
C12-C13: 1.531
C13-C2: 1.531
C1-H14: 1.090
C1-H15: 1.090
C1-H16: 1.092
C2-H17: 1.096
C3-H18: 1.092
C3-H19: 1.096
C4-H20: 1.093
C4-H21: 1.091
C5-H22: 1.097
N6-H23: 1.013
O7-H24: 0.963
C8-H25: 1.086
C12-H26: 1.090
C12-H27: 1.090
C13-H28: 1.095
C13-H29: 1.091

angle: value (degrees)
C1-C2-C3: 109.4
C1-C2-C13: 110.2
C3-C2-C13: 114.4
C2-C3-C4: 116.5
C3-C4-C5: 112.5
C4-C5-N6: 109.0
C4-C5-C8: 115.0
N6-C5-C8: 108.4
C5-N6-O7: 108.1
C5-C8-N9: 108.1
C5-C8-C12: 115.6
N9-C8-C12: 109.2
C8-N9-O10: 118.3
C8-N9-O11: 117.1

C[C@H]1CC[C@@H]([N+](=O)[O-])[C@H](NO)CC1

bond: length (Å)
C1-C2: 1.524
C2-C3: 1.527
C3-C4: 1.530
C4-C5: 1.519
C5-N6: 1.510
N6=O7: 1.227
N6-O8: 1.219
C5-C9: 1.546
C9-N10: 1.461
N10-O11: 1.442
C9-C12: 1.528
C12-C13: 1.527
C13-C2: 1.525
C1-H14: 1.090
C1-H15: 1.092
C1-H16: 1.090
C2-H17: 1.097
C3-H18: 1.092
C3-H19: 1.093
C4-H20: 1.089
C4-H21: 1.092
C5-H22: 1.088
C9-H23: 1.095
N10-H24: 1.016
O11-H25: 0.959
C12-H26: 1.091
C12-H27: 1.090
C13-H28: 1.096
C13-H29: 1.092

angle: value (degrees)
C1-C2-C3: 110.2
C1-C2-C13: 109.6
C3-C2-C13: 113.5
C2-C3-C4: 114.1
C3-C4-C5: 117.1
C4-C5-N6: 110.4
C4-C5-C9: 116.8
N6-C5-C9: 106.4
C5-N6-O7: 116.5
C5-N6-O8: 119.1
O7-N6-O8: 124.4
C5-C9-N10: 112.5
C5-C9-C12: 112.7
N10-C9-C12: 109.6

C[C@@H]1CC[C@H](NO)c2[nH]cnc21

bond: length (Å)
C1-C2: 1.528
C2-C3: 1.537
C3-C4: 1.530
C4-C5: 1.529
C5-N6: 1.465
N6-O7: 1.446
C5-C8: 1.491
C8:N9: 1.376
N9:C10: 1.359
C10:N11: 1.314
N11:C12: 1.378
C12-C2: 1.492
C12:C8: 1.367
C1-H13: 1.091
C1-H14: 1.090
C1-H15: 1.088
C2-H16: 1.092
C3-H17: 1.091
C3-H18: 1.093
C4-H19: 1.094
C4-H20: 1.089
C5-H21: 1.093
N6-H22: 1.017
O7-H23: 0.959
N9-H24: 1.005
C10-H25: 1.076

angle: value (degrees)
C1-C2-C3: 112.6
C1-C2-C12: 111.5
C3-C2-C12: 107.9
C2-C3-C4: 113.1
C3-C4-C5: 112.0
C4-C5-N6: 107.7
C4-C5-C8: 107.5
N6-C5-C8: 114.7
C5-N6-O7: 107.7
C5-C8-N9: 127.6
C5-C8-C12: 126.9
N9-C8-C12: 105.5
C8-N9-C10: 106.8
N9-C10-N11: 112.3

C[C@H]1CC[C@H](NS(=O)(=O)c2nnon2)CC1

bond: length (Å)
C1-C2: 1.521
C2-C3: 1.526
C3-C4: 1.525
C4-C5: 1.521
C5-N6: 1.474
N6-S7: 1.594
S7=O8: 1.419
S7=O9: 1.419
S7-C10: 1.780
C10:N11: 1.382
N11:N12: 1.251
N12:O13: 1.401
O13:N14: 1.354
C5-C15: 1.521
C15-C16: 1.524
C16-C2: 1.526
N14:C10: 1.296
C1-H17: 1.091
C1-H18: 1.090
C1-H19: 1.090
C2-H20: 1.096
C3-H21: 1.091
C3-H22: 1.095
C4-H23: 1.096
C4-H24: 1.091
C5-H25: 1.094
N6-H26: 1.009
C15-H27: 1.094
C15-H28: 1.090
C16-H29: 1.091
C16-H30: 1.096

angle: value (degrees)
C1-C2-C3: 111.1
C1-C2-C16: 111.4
C3-C2-C16: 109.9
C2-C3-C4: 112.2
C3-C4-C5: 110.7
C4-C5-N6: 109.1
C4-C5-C15: 111.5
N6-C5-C15: 110.8
C5-N6-S7: 122.3
N6-S7-O8: 109.0
N6-S7-O9: 108.5
N6-S7-C10: 104.3
O8-S7-O9: 123.2
O8-S7-C10: 104.7